## Enthalpies of isomers of C10H17NS2 (computed, gas phase, 298.15 K, ±0.2 kcal/mol)

| isomer | relative enthalpy (kcal/mol) |
| --- | --- |
| C1CS[C@@H]2C[C@@H]3CCS[C@@H]3N[C@H]2C1 | 0.0 |
| C1CS[C@@H]2C[C@@H]3CCS[C@H]3N[C@H]2C1 | 2.8 |
| C1CS[C@@H]2C[C@@H]3CCS[C@@H]3N[C@@H]2C1 | 3.0 |
| C1CS[C@@H]2C[C@@H]3CCS[C@H]3N[C@@H]2C1 | 6.0 |